# Reaction enthalpies from bond strengths, calculated (gas phase, 298.15 K, bond dissociation enthalpies in kJ/mol, ±2 kJ/mol)

O=CN1C=CNC=C1 + O → O=C(O)N1C=CNC=C1 + [H][H]: ΔH 4.1 kJ/mol
  broken: C-H in O=CN1C=CNC=C1 398.5, O-H in O 496.4
  formed: C-O in O=C(O)N1C=CNC=C1 455.4, H-H in [H][H] 435.4

O=CC1=NNCC1 + O → O=C(O)C1=NNCC1 + [H][H]: ΔH -9.1 kJ/mol
  broken: C-H in O=CC1=NNCC1 387.0, O-H in O 496.4
  formed: C-O in O=C(O)C1=NNCC1 457.1, H-H in [H][H] 435.4

NC(=O)c1ccnnn1 + O → NC(=O)O + c1cnnnc1: ΔH 4.5 kJ/mol
  broken: C-C in NC(=O)c1ccnnn1 414.0, O-H in O 496.4
  formed: C-O in NC(=O)O 457.1, C-H in c1cnnnc1 448.8